# Enthalpies of isomers, computed (gas phase, 298.15 K)

## C10H12S (±0.2 kcal/mol)

isomer	enthalpy above the lowest of these (kcal/mol)
CS/C=C/c1cccc(C)c1	0.0
CS/C=C\c1cccc(C)c1	0.3

## C9H10ClNO (±0.2 kcal/mol)

isomer	enthalpy above the lowest of these (kcal/mol)
COc1ccc([C@H]2N[C@H]2Cl)cc1	1.2
COc1ccc([C@H]2N[C@@H]2Cl)cc1	0.0

## C5H9F3N4Si (±0.6 kcal/mol)

isomer	enthalpy above the lowest of these (kcal/mol)
C[Si](C)(C)n1nnnc1C(F)(F)F	2.6
C[Si](C)(C)n1nnc(C(F)(F)F)n1	0.0

## C7H7NO3 (±0.2 kcal/mol)

isomer	enthalpy above the lowest of these (kcal/mol)
C#C/C=N\C(=O)COC(C)=O	0.7
C#C/C=N/C(=O)COC(C)=O	0.0